Conformers (calculated, isolated molecules, atoms numbered as in the SMILES, hydrogens last, machine-learned potential, ±0.1 kcal/mol)

**COCCN(C)/C=C/C#N**

{"conformer": "1", "shape": "C1-O2-C3-C4 -178°; O2-C3-C4-N5 66°; C3-C4-N5-C6 -78°; C4-N5-C7-C8 -163°", "relative_energy_kcal_per_mol": 0.00}
{"conformer": "2", "shape": "C1-O2-C3-C4 174°; O2-C3-C4-N5 -65°; C3-C4-N5-C6 -71°; C4-N5-C7-C8 -161°", "relative_energy_kcal_per_mol": 0.38}
{"conformer": "3", "shape": "C1-O2-C3-C4 176°; O2-C3-C4-N5 -65°; C3-C4-N5-C6 93°; C4-N5-C7-C8 -3°", "relative_energy_kcal_per_mol": 0.55}
{"conformer": "4", "shape": "C1-O2-C3-C4 -178°; O2-C3-C4-N5 -177°; C3-C4-N5-C6 74°; C4-N5-C7-C8 163°", "relative_energy_kcal_per_mol": 1.19}

**COCCN(C)/C=C\C#N**

{"conformer": "1", "shape": "C1-O2-C3-C4 -180°; O2-C3-C4-N5 67°; C3-C4-N5-C6 -90°; C4-N5-C7-C8 2°", "relative_energy_kcal_per_mol": 0.00}
{"conformer": "2", "shape": "C1-O2-C3-C4 176°; O2-C3-C4-N5 -65°; C3-C4-N5-C6 -71°; C4-N5-C7-C8 -165°", "relative_energy_kcal_per_mol": 1.15}
{"conformer": "3", "shape": "C1-O2-C3-C4 -178°; O2-C3-C4-N5 66°; C3-C4-N5-C6 -79°; C4-N5-C7-C8 -165°", "relative_energy_kcal_per_mol": 1.42}
{"conformer": "4", "shape": "C1-O2-C3-C4 80°; O2-C3-C4-N5 66°; C3-C4-N5-C6 -87°; C4-N5-C7-C8 4°", "relative_energy_kcal_per_mol": 1.84}
{"conformer": "5", "shape": "C1-O2-C3-C4 -179°; O2-C3-C4-N5 178°; C3-C4-N5-C6 -73°; C4-N5-C7-C8 -166°", "relative_energy_kcal_per_mol": 2.08}